## Geometry of C[C@@H](c1ccn[nH]1)c1ccc(S)c(F)c1C(F)(F)F, C12H10F4N2S (calculated, gas phase, Å, at the energy minimum)

Rotational constants (GHz): 0.483, 0.248, 0.194

29
C[C@@H](c1ccn[nH]1)c1ccc(S)c(F)c1C(F)(F)F C12H10F4N2S
C 0.524 0.394 2.352
C -0.120 0.756 1.014
C 0.582 1.912 0.368
C 1.730 2.604 0.689
C 1.861 3.575 -0.326
N 0.878 3.498 -1.213
N 0.116 2.482 -0.768
C -0.121 -0.452 0.085
C 1.097 -0.846 -0.467
C 1.198 -1.953 -1.290
C 0.070 -2.708 -1.601
S 0.233 -4.092 -2.668
C -1.147 -2.311 -1.059
F -2.224 -3.038 -1.378
C -1.267 -1.202 -0.220
C -2.601 -0.774 0.342
F -2.559 -0.701 1.682
F -3.611 -1.572 0.033
F -2.928 0.455 -0.102
H 1.560 0.088 2.214
H -0.017 -0.429 2.814
H 0.501 1.248 3.026
H -1.141 1.069 1.213
H 2.371 2.441 1.537
H 2.625 4.324 -0.445
H -0.705 2.224 -1.285
H 1.979 -0.258 -0.254
H 2.156 -2.237 -1.703
H -1.037 -4.494 -2.592